## Calculated electron affinities of radicals (gas phase, 298.15 K, machine-learned potential, ±2 kJ/mol)

radical: anion, electron affinity (kJ/mol)
O=C(O)[CH]NC(=O)OCF: O=C(O)[CH-]NC(=O)OCF, 186
CS(=O)(=O)N1CC[C](C=O)CC1=O: CS(=O)(=O)N1CC[C-](C=O)CC1=O, 233
CS(=O)(=O)N1CCC(C=O)[CH]C1=O: CS(=O)(=O)N1CCC(C=O)[CH-]C1=O, 253
[CH2]S(=O)(=O)N1CCC(C=O)CC1=O: [CH2-]S(=O)(=O)N1CCC(C=O)CC1=O, 256
O=C(O)C[N]C(=O)OCF: O=C(O)C[N-]C(=O)OCF, 377
[O]C(=O)CNC(=O)OCF: O=C([O-])CNC(=O)OCF, 404